## Isomers of C8H16F3NOSi (computed, gas phase, 298.15 K, ±0.2 kcal/mol)

| isomer | enthalpy above the lowest of these (kcal/mol) |
| --- | --- |
| CN(/C=C\[Si](C)(C)C)COC(F)(F)F | 5.5 |
| CN(/C=C/[Si](C)(C)C)COC(F)(F)F | 0.0 |